Distorted molecules, computed positions (pm) and forces (nN, ±0.014). Atoms in the order of the SMILES, hydrogens last

C[C@](N)(O)[C@H]1CO1:

Energy above the relaxed shape: 155 zJ

16
positions, forces
C -174.1 19.1 -12.6 5.671 -3.261 4.032
C -23.1 12.2 -38.5 -2.375 -0.489 -7.251
N 1.1 117.0 -144.3 0.098 -1.029 3.293
O 2.6 -124.4 -92.8 0.371 2.224 0.944
C 72.4 38.1 69.2 -3.163 1.817 4.636
C 112.7 -75.0 156.8 0.986 2.988 4.729
O 193.9 -19.9 56.3 4.335 -0.891 -1.451
H -234.6 -0.9 -90.3 -2.467 -0.383 -5.103
H -195.4 105.4 36.0 -1.276 4.479 1.720
H -195.5 -58.6 56.4 -0.398 -1.364 1.383
H -51.6 99.0 -226.8 -0.663 -0.601 -0.762
H 97.6 110.4 -166.5 1.471 0.318 -0.857
H 99.8 -129.6 -100.8 -1.044 -0.023 0.079
H 68.4 140.7 116.3 0.217 -1.819 -1.158
H 80.3 -174.3 144.9 -0.785 -1.450 -0.881
H 147.3 -50.6 265.4 -0.975 -0.514 -3.355

Fc1ccc(/C=C\C2CC2)cc1:

Energy above the relaxed shape: 792 zJ

23
positions, forces
F -463.3 81.1 71.2 0.018 0.527 -1.053
C -328.3 57.7 71.0 -4.923 2.234 7.812
C -273.4 95.4 207.5 0.577 -3.746 -9.471
C -145.6 61.2 217.8 2.730 2.209 1.635
C -69.6 8.8 115.1 6.275 -5.273 -0.919
C 78.6 -41.3 126.4 -5.103 4.187 7.596
C 173.8 -34.2 40.4 0.426 -1.291 -6.357
C 151.8 -2.0 -102.6 10.995 -4.928 1.033
C 228.2 -92.8 -215.9 -1.623 -1.318 4.937
C 293.3 21.3 -167.3 -10.897 9.042 -10.516
C -127.6 -49.0 11.0 -6.653 0.348 -11.135
C -275.6 -15.2 -24.3 11.563 0.963 8.768
H -324.3 140.2 282.5 -3.028 2.087 2.804
H -88.3 97.5 298.0 0.731 0.129 2.336
H 113.6 -44.1 230.1 -0.559 -1.035 -0.057
H 270.7 -72.9 62.9 0.879 0.087 0.541
H 77.6 53.6 -137.2 -4.767 3.592 -1.937
H 265.7 -184.5 -184.6 0.524 -2.640 1.203
H 171.5 -101.2 -300.2 -1.444 0.563 -3.904
H 377.8 46.4 -129.9 8.632 0.613 5.206
H 279.4 117.2 -256.5 0.690 -4.068 3.988
H -80.1 -90.9 -91.6 -0.693 0.863 5.159
H -316.0 -50.1 -104.1 -4.350 -3.147 -7.672

C#CCCSSCc1cccs1:

Energy above the relaxed shape: 843 zJ

22
positions, forces
C 322.6 188.9 2.4 25.748 43.415 -14.705
C 272.1 102.5 25.4 -25.681 -45.172 18.133
C 209.5 -14.7 112.1 -5.009 2.100 -12.053
C 66.3 9.5 158.0 4.432 6.448 4.605
S -11.8 -115.0 236.4 -2.751 -3.668 3.068
S -35.4 -259.2 102.1 -0.266 -1.476 -1.767
C -184.7 -209.3 -1.5 1.850 -6.186 -1.720
C -171.8 -80.7 -57.6 1.398 4.948 -5.332
C -95.1 -33.1 -169.6 -1.426 -3.323 4.581
C -110.6 106.0 -191.4 8.468 -4.313 -6.544
C -193.0 155.9 -109.4 -8.967 9.588 6.341
S -269.6 45.8 1.1 0.777 1.378 -0.577
H 378.4 271.3 -43.1 -1.099 -1.205 1.301
H 197.8 -102.3 38.9 0.390 1.605 1.290
H 251.0 -56.4 190.1 5.708 -1.952 6.197
H 66.9 84.6 256.5 0.384 -2.095 -3.804
H 6.5 58.9 91.4 -2.225 1.876 -3.118
H -266.4 -214.1 67.9 -1.033 -0.745 -0.148
H -185.4 -291.9 -92.7 -0.379 2.777 4.232
H -22.9 -103.9 -206.1 0.397 0.360 -1.132
H -40.3 158.2 -261.2 -1.924 -0.450 1.029
H -227.6 268.1 -106.8 1.207 -3.912 0.124